Calculated dissociation curves (isolated molecules, molecules kept rigid in the shapes that they have in contact, zero with the same shapes far apart, machine-learned potential, ±0.1 kcal/mol):

O and CC(C)=O, H···O

| distance (Å) | interaction energy (kcal/mol) |
| --- | --- |
| 1.51 | -2.1 |
| 1.71 | -6.0 |
| 1.91 | -6.8 |
| 2.11 | -6.4 |
| 2.31 | -5.5 |
| 2.61 | -4.2 |
| 2.91 | -3.1 |
| 3.41 | -1.9 |
| 3.91 | -1.2 |
| 4.91 | -0.6 |
| 5.91 | -0.3 |
| 7.91 | -0.1 |

c1cnc[nH]1 and FC(F)F, N···C

| distance (Å) | interaction energy (kcal/mol) |
| --- | --- |
| 2.81 | -2.8 |
| 3.01 | -5.3 |
| 3.21 | -5.9 |
| 3.41 | -5.6 |
| 3.61 | -5.0 |
| 3.91 | -3.9 |
| 4.21 | -3.0 |
| 4.71 | -2.0 |
| 5.21 | -1.4 |
| 6.21 | -0.7 |
| 7.21 | -0.4 |
| 9.21 | -0.2 |

CCOC(=O)O and Clc1ccccc1, C···C

| distance (Å) | interaction energy (kcal/mol) |
| --- | --- |
| 2.92 | -2.1 |
| 3.12 | -4.3 |
| 3.32 | -4.8 |
| 3.52 | -4.5 |
| 3.72 | -4.0 |
| 4.02 | -3.1 |
| 4.32 | -2.3 |
| 4.82 | -1.4 |
| 5.32 | -0.9 |
| 6.32 | -0.4 |
| 7.32 | -0.2 |
| 9.32 | -0.1 |

N#CCCC=O and Cl, O···Cl

| distance (Å) | interaction energy (kcal/mol) |
| --- | --- |
| 2.75 | -2.5 |
| 2.95 | -5.9 |
| 3.15 | -6.6 |
| 3.35 | -6.2 |
| 3.55 | -5.4 |
| 3.85 | -4.0 |
| 4.15 | -2.9 |
| 4.65 | -1.6 |
| 5.15 | -0.8 |
| 6.15 | -0.2 |
| 7.15 | 0.0 |
| 9.15 | 0.0 |

C=CC/C=N/C and CC=O, N···C

| distance (Å) | interaction energy (kcal/mol) |
| --- | --- |
| 2.73 | -2.5 |
| 2.93 | -4.1 |
| 3.13 | -4.5 |
| 3.33 | -4.3 |
| 3.53 | -3.8 |
| 3.83 | -3.0 |
| 4.13 | -2.3 |
| 4.63 | -1.5 |
| 5.13 | -1.0 |
| 6.13 | -0.5 |
| 7.13 | -0.3 |
| 9.13 | -0.1 |

[SH-] and FC(F)F, S···H

| distance (Å) | interaction energy (kcal/mol) |
| --- | --- |
| 1.98 | -11.6 |
| 2.18 | -14.8 |
| 2.38 | -15.6 |
| 2.58 | -15.1 |
| 2.78 | -14.1 |
| 3.08 | -12.3 |
| 3.38 | -10.5 |
| 3.88 | -8.1 |
| 4.38 | -6.3 |
| 5.38 | -4.0 |
| 6.38 | -2.6 |
| 8.38 | -1.5 |